Bonds broken and formed (calculated, gas phase, 298.15 K, bond dissociation enthalpies in kJ/mol, from a machine-learned potential, ±2 kJ/mol):

Cc1ccc(C(C)(C)C)nn1 + OO → CO + CC(C)(C)c1ccc(O)nn1: ΔH -231 kJ/mol
  broken: C-C in Cc1ccc(C(C)(C)C)nn1 426, O-O in OO 210
  formed: C-O in CO 384, C-O in CC(C)(C)c1ccc(O)nn1 483